Bond lengths and angles (calculated, gas phase, atoms numbered as in the SMILES, hydrogens last)

C/N=N\C[N+](=O)[O-]

bond: length (Å)
C1-N2: 1.470
N2=N3: 1.239
N3-C4: 1.472
C4-N5: 1.487
N5=O6: 1.219
N5-O7: 1.220

angle: value (degrees)
C1-N2-N3: 119.3
N2-N3-C4: 118.3
N3-C4-N5: 105.5
C4-N5-O6: 116.7
C4-N5-O7: 116.9
O6-N5-O7: 126.3

C[C@@H](CCS(C)(=O)=O)OS(=O)(=O)O

bond: length (Å)
C1-C2: 1.509
C2-C3: 1.517
C3-C4: 1.526
C4-S5: 1.777
S5-C6: 1.761
S5=O7: 1.448
S5=O8: 1.431
C2-O9: 1.460
O9-S10: 1.576
S10=O11: 1.407
S10=O12: 1.419
S10-O13: 1.563

angle: value (degrees)
C1-C2-C3: 112.7
C1-C2-O9: 108.4
C3-C2-O9: 106.0
C2-C3-C4: 114.5
C3-C4-S5: 111.9
C4-S5-C6: 103.7
C4-S5-O7: 108.8
C4-S5-O8: 108.8
C6-S5-O7: 107.2
C6-S5-O8: 109.1
O7-S5-O8: 118.3
C2-O9-S10: 118.4
O9-S10-O11: 105.9
O9-S10-O12: 108.6

CC[C@@H](C)[C@H]1CCSc2c(CN)ccc(OC)c2C1

bond: length (Å)
C1-C2: 1.523
C2-C3: 1.530
C3-C4: 1.527
C3-C5: 1.540
C5-C6: 1.527
C6-C7: 1.522
C7-S8: 1.816
S8-C9: 1.772
C9:C10: 1.407
C10-C11: 1.503
C11-N12: 1.467
C10:C13: 1.387
C13:C14: 1.391
C14:C15: 1.390
C15-O16: 1.365
O16-C17: 1.413
C15:C18: 1.404
C18-C19: 1.502
C19-C5: 1.542
C18:C9: 1.399

angle: value (degrees)
C1-C2-C3: 113.9
C2-C3-C4: 111.7
C2-C3-C5: 110.8
C4-C3-C5: 112.7
C3-C5-C6: 110.9
C3-C5-C19: 112.1
C6-C5-C19: 111.7
C5-C6-C7: 115.3
C6-C7-S8: 116.0
C7-S8-C9: 101.1
S8-C9-C10: 119.0
S8-C9-C18: 119.2
C10-C9-C18: 121.8
C9-C10-C11: 122.3

C#CCO/C=C/C=O

bond: length (Å)
C1#C2: 1.204
C2-C3: 1.461
C3-O4: 1.426
O4-C5: 1.341
C5=C6: 1.342
C6-C7: 1.457
C7=O8: 1.213

angle: value (degrees)
C1-C2-C3: 179.6
C2-C3-O4: 112.7
C3-O4-C5: 116.6
O4-C5-C6: 128.5
C5-C6-C7: 117.9
C6-C7-O8: 124.4

CN(C)c1ccccc1S(C)(=O)=O

bond: length (Å)
C1-N2: 1.455
N2-C3: 1.465
N2-C4: 1.421
C4:C5: 1.396
C5:C6: 1.390
C6:C7: 1.388
C7:C8: 1.389
C8:C9: 1.391
C9-S10: 1.778
S10-C11: 1.763
S10=O12: 1.434
S10=O13: 1.435
C9:C4: 1.406

angle: value (degrees)
C1-N2-C3: 110.2
C1-N2-C4: 114.4
C3-N2-C4: 112.4
N2-C4-C5: 122.0
N2-C4-C9: 120.3
C5-C4-C9: 117.7
C4-C5-C6: 121.2
C5-C6-C7: 120.4
C6-C7-C8: 119.4
C7-C8-C9: 120.3
C8-C9-S10: 116.1
C8-C9-C4: 121.0
S10-C9-C4: 122.8
C9-S10-C11: 103.8